Proton affinities (computed, gas phase, 298.15 K, ±0.5 kcal/mol):

**CCN(C)C(=O)CC1CC1**

ion formed: atom | proton affinity (kcal/mol)
CCN(C)C(=[OH+])CC1CC1: O | 226.6

**CCN(C)C(=O)CC=O**

CCN(C)C(=[OH+])CC=O: O | 222.0

**CCN(C)C(=O)CCCO**

CCN(C)C(=[OH+])CCCO: O | 231.1

**CCN(C)C(=O)CCO**

CCN(C)C(=[OH+])CCO: O | 225.8

**CCN(C)C(=O)CCc1ccccc1**

CCN(C)C(=[OH+])CCc1ccccc1: O | 225.7

**CCN(C)C(=O)CF**

CCN(C)C(=[OH+])CF: O | 216.3

**CCN(C)C(=O)CN**

CCN(C)C(=[OH+])CN: O | 229.1
CCN(C)C(=O)C[NH3+]: N | 227.0

**CCN(C)C(=O)CN(C)C**

CCN(C)C(=O)C[NH+](C)C: N | 237.2
CCN(C)C(=[OH+])CN(C)C: O | 231.5